## Conformers, computed (isolated molecules, atoms numbered as in the SMILES, hydrogens last, ±0.4 kJ/mol)

### NC(=O)COC(=O)[C@H](N)[N+](=O)[O-]

conformer: shape, relative energy (kJ/mol)
1: H13-N1-C2-O3 4°; N1-C2-C4-O5 2°; C2-C4-O5-C6 89°; C4-O5-C6-O7 2°; O5-C6-C8-N9 -138°; hydrogen bond N1-H···O12 2.12 Å, 0.0
2: H13-N1-C2-O3 -175°; N1-C2-C4-O5 -4°; C2-C4-O5-C6 -84°; C4-O5-C6-O7 0°; O5-C6-C8-N9 64°; hydrogen bond N1-H···O12 2.13 Å, 5.3
3: H13-N1-C2-O3 179°; N1-C2-C4-O5 -2°; C2-C4-O5-C6 -86°; C4-O5-C6-O7 -8°; O5-C6-C8-N9 -91°, 11.1
4: H13-N1-C2-O3 8°; N1-C2-C4-O5 170°; C2-C4-O5-C6 -71°; C4-O5-C6-O7 -5°; O5-C6-C8-N9 -172°, 19.8
5: H13-N1-C2-O3 179°; N1-C2-C4-O5 -6°; C2-C4-O5-C6 168°; C4-O5-C6-O7 1°; O5-C6-C8-N9 -5°, 20.9

### C[C@H](c1ncn[nH]1)c1nncs1

1: C1-C2-C3-N4 81°; C1-C2-C8-N9 86°; hydrogen bond N7-H···N9 2.17 Å, 0.0
2: C1-C2-C3-N4 26°; C1-C2-C8-N9 167°; hydrogen bond N7-H···N9 2.15 Å, 1.4
3: C1-C2-C3-N4 -51°; C1-C2-C8-N9 -108°, 8.5
4: C1-C2-C3-N4 164°; C1-C2-C8-N9 -4°, 11.3

### CN(C)[C@@H]1CC[C@@H](c2ccc(F)cc2)CC1

1: C1-N2-C4-C5 179°; C6-C7-C8-C9 -119°; N2 on C4 equatorial; C8 on C7 equatorial, 0.0
2: C1-N2-C4-C5 -72°; C6-C7-C8-C9 -118°; N2 on C4 equatorial; C8 on C7 equatorial, 0.1
3: C1-N2-C4-C5 -69°; C6-C7-C8-C9 61°, 24.1
4: C1-N2-C4-C5 177°; C6-C7-C8-C9 50°, 26.0
5: C1-N2-C4-C5 -159°; C6-C7-C8-C9 -114°, 27.7